Reaction enthalpies from bond strengths, computed (isolated molecules, 298.15 K, bond dissociation enthalpies in kJ/mol, ±2 kJ/mol)

CC(=O)CCC(=O)N(C)CCC#N + hydrogen bromide, Br -> CC(=O)CCC(=O)Br + CNCCC#N; broken C-N in CC(=O)CCC(=O)N(C)CCC#N 389.6, Br-H in hydrogen bromide, Br 364.7; formed C-Br in CC(=O)CCC(=O)Br 293.2, N-H in CNCCC#N 395.8; ΔH 754.3 - 689.0 = 65.3 kJ/mol

CC(=O)CCN(C)C(C)=O + hydrogen fluoride, F -> CC(=O)F + CCN(C)C(C)=O; broken C-C in CC(=O)CCN(C)C(C)=O 360.3, F-H in hydrogen fluoride, F 570.3; formed C-F in CC(=O)F 509.2, C-H in CCN(C)C(C)=O 427.2; ΔH 930.6 - 936.4 = -5.8 kJ/mol